Tautomers, calculated (gas phase, 298.15 K, ±0.5 kcal/mol):

| tautomer A | tautomer B | ΔH (A to B) (kcal/mol) | ΔG (A to B) (kcal/mol) |
| --- | --- | --- | --- |
| N=C(O)c1nccc(=N)[nH]1 | NC(=O)c1nccc(N)n1 | -20.0 | -20.9 |
| N=C(O)c1nccc(N)n1 | NC(=O)c1nccc(N)n1 | -10.5 | -11.1 |
| N=C(O)c1nc(=N)cc[nH]1 | NC(=O)c1nccc(N)n1 | -21.5 | -22.2 |
| N=c1ccnc(C(N)=O)[nH]1 | NC(=O)c1nccc(N)n1 | -7.1 | -7.6 |
| NCC1=CC=NC(=Cc2ccccc2)N1 | NCc1ccnc(Cc2ccccc2)n1 | -17.8 | -18.0 |
| NCC1=NC(=Cc2ccccc2)NC=C1 | NCc1ccnc(Cc2ccccc2)n1 | -18.1 | -17.6 |
| NCc1nccc(=S)[nH]1 | NCc1nccc(S)n1 | 2.5 | 1.9 |
| NCc1nc(=S)cc[nH]1 | NCc1nccc(S)n1 | -6.5 | -6.9 |